## Bond dissociation enthalpies of CC(=O)C1CCCC1C1CC1 (calculated, gas phase, 298.15 K, ±0.02 eV)

{"bond": "C-C", "radicals_formed": "[CH3] + O=[C]C1CCCC1C1CC1", "bond_dissociation_enthalpy_ev": 3.660}
{"bond": "C-C", "radicals_formed": "C[C]=O + [CH]1CCCC1C1CC1", "bond_dissociation_enthalpy_ev": 3.519}
{"bond": "C-C", "radicals_formed": "CC(=O)C1[CH]CCC1 + [CH]1CC1", "bond_dissociation_enthalpy_ev": 4.181}
{"bond": "C-H", "radicals_formed": "[CH2]C(=O)C1CCCC1C1CC1 + [H]", "bond_dissociation_enthalpy_ev": 4.166}
{"bond": "C-H", "radicals_formed": "CC(=O)[C]1CCCC1C1CC1 + [H]", "bond_dissociation_enthalpy_ev": 3.837}
{"bond": "C-H", "radicals_formed": "CC(=O)C1[CH]CCC1C1CC1 + [H]", "bond_dissociation_enthalpy_ev": 4.197}
{"bond": "C-H", "radicals_formed": "CC(=O)C1C[CH]CC1C1CC1 + [H]", "bond_dissociation_enthalpy_ev": 4.176}
{"bond": "C-H", "radicals_formed": "CC(=O)C1CC[CH]C1C1CC1 + [H]", "bond_dissociation_enthalpy_ev": 4.199}
{"bond": "C-H", "radicals_formed": "CC(=O)C1CCC[C]1C1CC1 + [H]", "bond_dissociation_enthalpy_ev": 4.035}
{"bond": "C-H", "radicals_formed": "CC(=O)C1CCCC1[C]1CC1 + [H]", "bond_dissociation_enthalpy_ev": 4.613}
{"bond": "C-H", "radicals_formed": "CC(=O)C1CCCC1C1[CH]C1 + [H]", "bond_dissociation_enthalpy_ev": 4.715}